Computed isomers (gas phase, 298.15 K)

**C6H7NO4 (±0.02 eV)**

isomer: relative enthalpy (eV)
N#C[C@@](O)(C=O)CCC(=O)O: 0.025
N#C[C@@](O)(CC=O)CC(=O)O: 0.000

**C6H11F3N2OS (±0.01 eV)**

N[C@@H]1CSC[C@@](N)(OC(F)(F)F)C1: 0.027
N[C@@H]1CSC[C@](N)(OC(F)(F)F)C1: 0.000

**C8H7N5 (±0.01 eV)**

C(=C\c1nn[nH]n1)/c1cccnc1: 0.000
C(=C/c1nn[nH]n1)/c1cccnc1: 0.191

**C14H14OS (±0.03 eV)**

Cc1ccc([C@@H](O)/C=C/c2cccs2)cc1: 0.306
C=C(C)c1ccc(-c2ccc(OC)cc2)s1: 0.468
c1ccc(OCc2cc3c(s2)CCC3)cc1: 0.330
C=CCc1ccc(-c2ccc(OC)cc2)s1: 0.749
Sc1cccc(OCCc2ccccc2)c1: 0.000